Distorted molecules: computed forces (eV/Å, ±0.009) and positions (Å); atoms in the order of the SMILES, hydrogens last

**COC(=N)CC(F)(F)F**

Energy above the relaxed shape: 0.330 eV

Forces:
C1 4.461 0.275 1.262
O2 -2.065 0.258 -0.686
C3 1.553 -1.205 0.649
N4 -1.229 1.127 -0.683
C5 0.401 -0.048 -0.413
C6 -0.473 -0.915 -0.644
F7 -0.225 0.899 0.404
F8 0.502 0.144 0.104
F9 0.006 -0.202 0.051
H10 -1.013 0.409 -0.404
H11 -1.251 0.546 1.482
H12 -1.201 -0.781 -2.087
H13 0.495 -1.147 0.634
H14 -0.235 0.670 0.233
H15 0.277 -0.031 0.094

Positions:
C1 -0.378 -2.071 1.352
O2 0.470 -0.936 0.945
C3 -0.303 0.083 0.406
N4 -1.554 0.022 0.382
C5 0.599 1.158 -0.089
C6 0.710 1.172 -1.589
F7 1.115 -0.030 -2.088
F8 1.538 2.100 -2.035
F9 -0.483 1.447 -2.148
H10 0.405 -2.782 1.724
H11 -0.977 -1.766 2.139
H12 -0.941 -2.459 0.592
H13 -1.946 0.880 -0.083
H14 0.225 2.118 0.190
H15 1.587 1.026 0.322

**FCCc1ccc(F)cc1**

Energy above the relaxed shape: 0.388 eV

Forces:
F1 0.129 -0.015 -0.039
C2 -0.331 -0.279 0.549
C3 1.136 -1.931 -1.462
C4 0.391 0.090 -0.539
C5 0.251 -1.160 -3.656
C6 -0.164 0.139 1.440
C7 -1.327 3.134 -1.455
F8 0.158 -0.256 0.956
C9 1.712 -4.094 1.353
C10 -0.591 0.919 -0.178
H11 0.095 0.512 0.134
H12 -0.111 -0.096 -0.246
H13 -0.962 0.690 0.130
H14 -0.029 0.820 0.792
H15 -0.470 1.383 2.237
H16 0.192 -0.356 0.113
H17 -0.040 0.290 -0.125
H18 -0.038 0.208 -0.002

Positions:
F1 -0.162 -2.108 3.159
C2 -0.469 -1.472 1.957
C3 0.692 -0.630 1.505
C4 0.343 0.039 0.201
C5 -0.222 1.324 0.223
C6 -0.568 1.948 -1.003
C7 -0.348 1.256 -2.172
F8 -0.709 1.860 -3.362
C9 0.225 0.076 -2.256
C10 0.590 -0.585 -1.039
H11 -0.729 -2.270 1.242
H12 -1.332 -0.841 2.173
H13 1.579 -1.319 1.343
H14 1.011 0.054 2.246
H15 -0.365 1.776 1.123
H16 -1.022 2.938 -1.054
H17 0.383 -0.455 -3.183
H18 1.035 -1.576 -1.074

**C=C/C=C(\C(=O)C=O)c1ccc(C#N)cc1**

Energy above the relaxed shape: 0.642 eV

Forces:
C1 -0.826 -0.575 1.533
C2 -0.110 -0.232 0.151
C3 -0.515 0.047 0.976
C4 3.032 -0.521 -1.363
C5 0.125 -0.119 1.305
O6 -0.318 -0.131 -0.478
C7 -1.633 -1.368 -0.928
O8 1.290 0.924 1.247
C9 -3.002 2.349 0.512
C10 -0.906 -0.618 -2.080
C11 1.955 -1.030 -1.675
C12 1.825 -1.375 1.948
C13 -4.134 2.612 -2.689
N14 2.736 -1.714 1.735
C15 -0.406 1.096 4.087
C16 0.371 -0.125 -0.611
H17 0.149 0.093 -0.148
H18 0.256 0.481 -1.077
H19 0.188 0.196 -0.499
H20 -0.113 0.028 -0.246
H21 0.160 0.198 -0.020
H22 0.309 0.163 1.002
H23 -0.804 0.590 0.556
H24 -0.162 -0.321 -2.697
H25 0.533 -0.647 -0.544

Positions:
C1 4.305 -1.029 -0.003
C2 3.117 -1.040 0.641
C3 1.933 -0.430 0.059
C4 0.666 -0.372 0.611
C5 0.383 -0.985 1.885
O6 1.100 -0.927 2.876
C7 -0.877 -1.808 2.013
O8 -1.548 -2.242 1.074
C9 -0.382 0.248 -0.117
C10 -1.297 1.080 0.619
C11 -2.383 1.709 -0.024
C12 -2.510 1.619 -1.458
C13 -3.554 2.275 -2.082
N14 -4.450 2.840 -2.639
C15 -1.599 0.817 -2.196
C16 -0.595 0.176 -1.483
H17 5.148 -1.527 0.450
H18 4.406 -0.534 -0.923
H19 3.002 -1.522 1.619
H20 2.090 0.060 -0.889
H21 -1.127 -2.103 3.046
H22 -1.258 1.140 1.672
H23 -3.048 2.310 0.523
H24 -1.693 0.747 -3.204
H25 0.089 -0.413 -2.036

**CCO[N+](=O)[O-] (ethyl nitrate)**

Energy above the relaxed shape: 0.960 eV

Forces:
C1 1.673 -5.073 1.747
C2 -2.559 6.470 -2.942
O3 1.992 -0.434 1.700
N4 -3.534 1.455 -0.499
O5 -0.899 -0.381 -2.052
O6 3.617 -1.425 2.341
H7 0.141 0.522 -1.163
H8 -1.279 0.065 -0.193
H9 0.560 0.414 0.356
H10 -0.573 -0.935 0.987
H11 0.860 -0.676 -0.283

Positions:
C1 -0.107 -1.552 -0.243
C2 -0.288 -0.177 -0.317
O3 0.492 0.537 0.610
N4 0.480 1.910 0.618
O5 1.168 2.386 1.507
O6 -0.434 2.461 -0.145
H7 -0.373 -1.970 0.780
H8 0.990 -1.811 -0.364
H9 -0.736 -2.087 -0.982
H10 0.010 0.282 -1.324
H11 -1.345 0.185 -0.149

**C#CCCC(=S)c1ccc(N)cc1**

Energy above the relaxed shape: 0.498 eV

Forces:
C1 -1.305 0.421 -1.593
C2 2.558 -0.719 2.879
C3 -1.260 -0.919 -0.027
C4 -0.162 1.391 0.225
C5 -0.747 1.180 -0.934
S6 0.734 -0.755 0.211
C7 1.074 -0.518 2.448
C8 -1.209 -0.834 -3.666
C9 1.121 1.176 4.782
C10 -0.384 -0.674 -2.656
N11 0.126 0.219 0.787
C12 0.057 0.049 0.464
C13 -0.193 0.131 -0.420
H14 -0.575 0.110 -0.728
H15 -0.245 0.521 -0.220
H16 0.396 0.098 -0.350
H17 0.362 -0.965 0.177
H18 0.173 -0.086 -0.059
H19 0.564 -0.134 0.153
H20 -1.210 0.125 -2.033
H21 -0.116 0.217 0.294
H22 0.059 0.026 0.159
H23 0.154 -0.057 0.182
H24 0.027 -0.005 -0.078

Positions:
C1 2.444 1.227 4.154
C2 1.695 1.428 3.188
C3 0.855 1.587 2.037
C4 -0.395 0.632 2.139
C5 -1.266 0.775 0.933
S6 -2.533 1.864 0.967
C7 -0.880 0.099 -0.333
C8 -1.612 0.233 -1.462
C9 -1.283 -0.496 -2.676
C10 -0.167 -1.320 -2.615
N11 0.224 -1.978 -3.818
C12 0.592 -1.460 -1.464
C13 0.238 -0.776 -0.319
H14 3.097 1.092 5.013
H15 0.508 2.601 1.988
H16 1.374 1.337 1.128
H17 -0.062 -0.364 2.273
H18 -0.985 0.930 3.008
H19 -2.521 0.845 -1.478
H20 -1.841 -0.328 -3.516
H21 -0.479 -2.129 -4.525
H22 0.790 -2.801 -3.708
H23 1.444 -2.120 -1.502
H24 0.815 -0.913 0.583

**O=C[C@@H](/C=C\c1ccco1)C(=O)O**

Energy above the relaxed shape: 6.063 eV

Forces:
O1 -1.874 -21.918 5.589
C2 5.822 21.307 -2.471
C3 -3.302 3.421 -1.159
C4 -0.719 -6.585 2.564
C5 1.686 9.366 4.124
C6 -0.112 -4.273 -5.279
C7 0.740 2.384 -4.229
C8 0.860 6.492 10.863
C9 -2.180 -7.876 3.026
O10 -0.732 -1.369 -6.351
C11 -3.455 -5.069 1.785
O12 0.728 1.429 -1.181
O13 1.859 1.852 0.189
H14 -1.997 -0.450 -1.492
H15 2.151 -0.080 -2.034
H16 0.241 1.050 -2.793
H17 -0.657 -2.968 1.154
H18 0.307 1.114 0.562
H19 0.313 -0.621 -1.555
H20 0.950 2.372 -0.525
H21 -0.627 0.423 -0.789

Positions:
O1 0.670 -2.659 -0.358
C2 0.747 -1.659 -0.649
C3 -0.294 -0.871 -1.284
C4 -0.020 0.647 -1.682
C5 0.293 1.358 -0.682
C6 0.192 1.460 0.893
C7 0.431 2.342 1.849
C8 0.291 1.627 2.946
C9 -0.068 0.443 2.759
O10 -0.076 0.246 1.515
C11 -0.809 -1.484 -2.542
O12 -1.386 -1.005 -3.446
O13 -1.159 -2.930 -2.340
H14 1.771 -1.039 -0.202
H15 -1.227 -0.892 -0.492
H16 0.027 0.817 -2.674
H17 0.589 2.531 -1.048
H18 0.677 3.326 1.578
H19 0.279 2.079 3.994
H20 -0.413 -0.508 3.333
H21 -0.622 -3.285 -1.591

**CP(C)[C@@H]1C[C@H]1c1ccco1**

Energy above the relaxed shape: 6.788 eV

Forces:
C1 0.869 2.446 -4.469
P2 3.785 2.143 5.167
C3 -1.168 -4.356 -9.111
C4 6.068 -7.428 2.707
C5 -3.781 0.012 3.711
C6 -4.240 3.426 3.987
C7 0.454 6.060 1.165
C8 -0.258 -3.720 2.954
C9 -2.148 -6.101 -0.849
C10 2.885 -1.884 -0.767
O11 -0.383 4.848 -3.240
H12 -0.149 -0.214 -0.583
H13 -0.183 -2.498 1.039
H14 -1.449 0.332 1.529
H15 1.414 -0.078 1.716
H16 -1.401 2.160 0.124
H17 -0.848 0.992 6.171
H18 -0.553 0.356 -2.186
H19 -1.256 0.459 -0.506
H20 -0.330 -2.089 -3.290
H21 2.990 2.323 -5.662
H22 -0.020 -0.412 -0.513
H23 -0.127 2.502 0.352
H24 -0.170 0.723 0.557

Positions:
C1 2.623 -0.967 -0.044
P2 0.976 -1.759 -1.326
C3 1.210 -3.180 -0.154
C4 -0.208 -0.671 -0.250
C5 -1.399 -0.709 -1.015
C6 -0.533 0.453 -0.920
C7 -1.079 1.470 -0.057
C8 -0.950 2.968 -0.251
C9 -1.407 3.597 1.004
C10 -2.073 2.566 1.699
O11 -1.627 1.131 1.234
H12 2.516 -1.157 1.030
H13 2.666 0.206 -0.316
H14 3.565 -1.369 -0.591
H15 0.268 -3.716 -0.649
H16 2.047 -3.990 -0.389
H17 1.088 -3.159 0.796
H18 -0.087 -0.783 0.893
H19 -2.189 -0.821 -0.306
H20 -1.413 -1.215 -1.867
H21 -0.209 0.634 -1.795
H22 -0.360 3.513 -0.962
H23 -1.519 4.568 1.288
H24 -2.611 2.338 2.588

**C/C(F)=C\N(C)C**

Energy above the relaxed shape: 2.813 eV

Forces:
C1 5.251 -2.277 -1.937
C2 -5.706 7.456 4.638
F3 -0.390 -0.971 -2.433
C4 5.445 -3.699 1.004
N5 -0.709 0.654 -7.663
C6 -2.261 -6.163 4.442
C7 -1.108 1.966 2.334
H8 -4.507 -1.948 2.948
H9 0.426 0.789 0.154
H10 0.850 0.914 -0.340
H11 0.344 -0.195 0.623
H12 0.752 3.634 0.976
H13 0.557 1.132 -0.953
H14 -0.455 -0.108 -2.266
H15 0.974 0.080 -1.498
H16 1.121 -1.170 0.306
H17 -0.586 -0.095 -0.335

Positions:
C1 -1.634 1.527 1.094
C2 -0.409 0.496 1.523
F3 -0.092 0.702 2.908
C4 0.304 -0.160 0.748
N5 0.217 -0.294 -0.547
C6 1.495 0.318 -1.454
C7 -0.047 -1.692 -1.031
H8 -2.417 1.228 1.584
H9 -1.848 1.290 0.045
H10 -1.504 2.530 1.412
H11 1.128 -0.705 1.211
H12 1.628 1.251 -1.135
H13 2.190 -0.454 -1.048
H14 1.203 0.149 -2.421
H15 -0.909 -2.035 -0.363
H16 0.808 -2.275 -0.823
H17 -0.202 -1.675 -2.091